Calculated reaction thermochemistry (isolated molecules, 298.15 K, ±0.03 eV):

reaction: type, heat of reaction (eV)
CS(=O)(=O)CS(=O)(=O)NCC1CC1 + chlorine (ClCl) ⇌ CS(=O)(=O)CS(=O)(=O)NCC1(Cl)CC1 + hydrogen chloride (Cl): chlorination of a saturated carbon, -1.203
C=CC[SiH2]OC + methane (C) ⇌ propene (C=CC) + CO[SiH2]C: exchange of groups with methane, 0.022
CSC1C=CCC1 + hydrogen bromide (Br) ⇌ CSC1CCC(Br)C1: addition of hydrogen bromide to the C=C bond, -0.680
CC(=O)Oc1ccc2ccc(N(C)C)nc2c1 + water (O) ⇌ acetic acid (CC(=O)O) + CN(C)c1ccc2ccc(O)cc2n1: hydrolysis of the C(=O)-O bond, -0.118
C=CC=C(C=O)CC(=O)O + ethylene (C=C) ⇌ O=CC1(CC(=O)O)C=CCCC1: Diels-Alder reaction with ethylene, -1.565
O=C(O)C1CCN(Cl)C1 + chlorine (ClCl) ⇌ O=C(O)C1(Cl)CCN(Cl)C1 + hydrogen chloride (Cl): chlorination of a saturated carbon, -1.126
COc1ccc(C(O)Cl)cc1 + methane (C) ⇌ COc1ccc(C)cc1 + OCCl: exchange of groups with methane, 0.258
CCC1CCCC(C(N)=O)O1 + water (O) ⇌ CCC1CCCC(C(=O)O)O1 + ammonia (N): hydrolysis of the C(=O)-N bond, 0.167